Calculated forces (±0.9 kJ/mol/Å), one bond to hydrogen stretched or pressed. Atoms in the order of the SMILES, hydrogens last

molecule,bond,relaxed length (Å),length (Å),"force on H, away from its neighbour (kJ/mol/Å)",energy above the relaxed shape (kJ/mol)
CC(C)(C)[C@@H](O)/C=C/C(=O)F,C5–H21,1.098,1.428,-388.9,88.4